# Calculated geometry and vibrations of O=C(/C=C\c1nnoc1C(=O)NCCO)Sc1ccccc1, C14H13N3O4S (isolated molecules, Å, at the energy minimum)

Harmonic vibrations (cm^-1): 5, 24, 26, 29, 44, 53, 70, 87, 92, 108, 151, 174, 186, 201, 222, 269, 280, 290, 340, 392, 402, 409, 439, 453, 489, 497, 515, 524, 548, 595, 606, 623, 638, 647, 669, 701, 716, 722, 755, 770, 789, 802, 836, 857, 865, 936, 984, 990, 996, 1001, 1008, 1017, 1040, 1043, 1051, 1095, 1096, 1122, 1130, 1147, 1174, 1190, 1198, 1251, 1257, 1286, 1312, 1314, 1348, 1382, 1385, 1403, 1421, 1464, 1476, 1477, 1482, 1510, 1516, 1569, 1623, 1626, 1633, 1700, 1727, 1753, 3003, 3058, 3093, 3123, 3182, 3183, 3191, 3198, 3205, 3211, 3214, 3635, 3713
Zero-point energy: 163.0 kcal/mol
Entropy at 298.15 K (vibrations below 60 cm^-1 counted as 60): 631.9 J/(mol K)
Rotational constants (GHz): 0.772, 0.100, 0.094

35
O=C(/C=C\c1nnoc1C(=O)NCCO)Sc1ccccc1 C14H13N3O4S
O -0.0763 -2.2264 -2.5519
C -0.5512 -1.1573 -2.2762
C -1.7200 -0.9861 -1.3598
C -1.6526 -0.6655 -0.0623
C -0.4323 -0.4411 0.6878
N 0.8456 -0.6264 0.1824
N 1.7158 -0.3775 1.0403
O 1.0464 0.0116 2.2537
C -0.2597 -0.0483 1.9816
C -1.2419 0.2776 3.0429
O -2.4429 0.2065 2.8088
N -0.7090 0.6369 4.2202
C -1.5054 0.8886 5.4182
C -2.4695 2.0671 5.3085
O -3.7219 1.7207 4.7733
S -0.0152 0.4043 -2.9454
C 1.3770 -0.1187 -3.8997
C 1.3488 0.0064 -5.2855
C 2.4604 -0.3725 -6.0312
C 3.5857 -0.8823 -5.3940
C 3.6049 -1.0117 -4.0081
C 2.5039 -0.6258 -3.2553
H -2.6876 -1.1583 -1.8129
H -2.5604 -0.5709 0.5156
H 0.2937 0.6519 4.2892
H -2.0766 -0.0062 5.6694
H -0.7907 1.0747 6.2170
H -2.6611 2.4430 6.3128
H -1.9891 2.8689 4.7369
H -3.5554 1.2108 3.9696
H 0.4642 0.3926 -5.7717
H 2.4425 -0.2753 -7.1074
H 4.4465 -1.1800 -5.9758
H 4.4786 -1.4103 -3.5126
H 2.5047 -0.7212 -2.1784